**Conformers of C1N[C@H]2CC[C@H]3SCC[C@@H]3[C@H]2O1, calculated (gas phase, atoms numbered as in the SMILES, hydrogens last, from a machine-learned potential, ±0.1 kcal/mol)**

conformer: shape, energy above the lowest (kcal/mol)
1: N2 on C3 axial; S7 on C6 equatorial; C9 on C10 equatorial; O12 on C11 equatorial, 0.00
2: differs in other angles, 2.43
3: N2 on C3 axial; S7 on C6 equatorial; C9 on C10 equatorial; O12 on C11 equatorial, 2.46
4: differs in other angles, 6.21